Calculated positions (Å) and forces (eV/Å, ±0.009), distorted molecules. Atoms in the order of the SMILES, hydrogens last

C=C/C=C(\C(=O)OC(F)(F)F)c1ccc(F)cc1:

Energy above the relaxed shape: 1.359 eV

26
positions, forces
C -2.815 1.607 2.840 -2.428 -0.813 6.029
C -2.111 1.442 1.825 -0.781 6.291 -9.785
C -1.107 0.618 1.429 2.296 -2.943 0.959
C -0.364 0.448 0.312 -0.224 0.268 -0.034
C -0.558 1.354 -0.845 -0.034 0.149 -0.039
O -0.889 2.501 -0.827 0.050 -0.065 0.006
O -0.310 0.664 -2.026 -0.015 -0.019 -0.018
C -0.419 1.351 -3.204 -0.028 -0.021 0.001
F -1.642 1.813 -3.404 0.012 -0.010 -0.004
F 0.434 2.360 -3.270 0.017 0.008 -0.003
F -0.131 0.493 -4.167 0.000 0.018 0.013
C 0.634 -0.639 0.215 -0.015 0.012 0.046
C 1.892 -0.405 -0.350 -0.033 -0.003 0.005
C 2.852 -1.406 -0.397 -0.001 0.005 0.004
C 2.536 -2.649 0.124 0.030 0.003 -0.014
F 3.457 -3.622 0.077 -0.005 0.005 0.002
C 1.302 -2.923 0.681 -0.037 -0.016 0.015
C 0.352 -1.910 0.721 0.008 -0.015 -0.006
H -2.565 0.917 3.635 -0.388 0.009 0.740
H -3.607 2.317 3.026 0.159 0.017 -0.342
H -2.410 2.287 0.890 0.840 -2.357 2.526
H -0.908 -0.064 2.250 0.573 -0.558 -0.092
H 2.131 0.571 -0.749 0.002 0.013 -0.004
H 3.828 -1.234 -0.823 -0.005 -0.004 0.002
H 1.092 -3.912 1.061 0.003 0.021 -0.010
H -0.626 -2.116 1.131 0.006 0.006 0.005

c1cc([C@H]2[C@@H]3CCC[C@@H]32)ccn1:

Energy above the relaxed shape: 1.476 eV

25
positions, forces
C 0.414 2.142 -2.736 -0.243 3.017 -2.740
C 0.577 1.291 -1.715 2.267 -1.903 0.998
C -0.495 0.891 -0.925 1.597 -0.350 0.263
C -0.355 -0.080 0.197 0.005 1.792 -0.323
C 0.558 -1.164 0.022 2.541 -3.456 1.412
C 0.393 -2.517 0.870 -3.629 5.991 1.244
C 0.036 -1.868 2.337 0.183 -2.102 -0.893
C 0.865 -0.580 2.382 -1.285 0.104 2.362
C 1.020 -0.101 1.027 -4.540 -2.050 -2.291
C -1.678 1.480 -1.255 -2.069 -1.800 2.830
C -1.807 2.332 -2.277 0.678 2.473 -2.202
N -0.763 2.734 -3.056 -0.452 -0.935 0.785
H 1.250 2.550 -3.382 -0.789 -0.964 1.006
H 1.614 0.902 -1.598 -0.958 0.153 0.262
H -1.270 -0.213 0.720 -0.513 -0.270 0.542
H 1.127 -1.311 -0.888 -0.254 0.334 -0.204
H 1.248 -3.021 0.936 3.439 -2.051 -0.004
H -0.422 -3.060 0.510 -1.074 -1.204 -0.532
H -1.055 -1.684 2.454 0.745 0.012 -0.369
H 0.275 -2.640 3.124 -0.011 1.048 -0.616
H 1.845 -0.778 2.748 0.772 -0.214 0.756
H 0.328 0.122 3.087 0.885 -0.402 -0.721
H 1.604 0.630 0.681 2.509 2.594 -0.682
H -2.524 1.204 -0.589 0.312 0.449 -0.801
H -2.730 2.865 -2.465 -0.116 -0.267 -0.082